**Geometry, computed (isolated molecules, Å, at the energy minimum)**

**CC(C)(C)[C@H]1CCC[C@H]([C@](O)(Cl)c2nnn[nH]2)C1, C12H21ClN4O**

39
C12H21ClN4O
C -1.484 -1.985 -2.793
C -0.514 -1.129 -1.973
C 0.510 -2.075 -1.342
C 0.220 -0.201 -2.942
C -1.359 -0.296 -0.961
C -1.934 -1.093 0.222
C -0.994 -1.232 1.421
C -0.429 0.110 1.869
C 0.266 0.807 0.699
C 0.866 2.140 1.149
O -0.125 3.031 1.461
Cl 1.912 2.792 -0.224
C 1.812 1.995 2.300
N 1.674 2.612 3.447
N 2.727 2.213 4.214
N 3.475 1.389 3.570
N 2.910 1.235 2.358
C -0.733 1.006 -0.438
H -2.073 -2.648 -2.159
H -0.937 -2.606 -3.503
H -2.174 -1.356 -3.357
H 1.247 -1.551 -0.735
H 1.052 -2.595 -2.135
H 0.031 -2.833 -0.723
H -0.464 0.526 -3.385
H 0.659 -0.785 -3.752
H 1.025 0.347 -2.453
H -2.217 0.033 -1.557
H -2.263 -2.080 -0.103
H -2.832 -0.570 0.565
H -0.167 -1.902 1.186
H -1.537 -1.690 2.249
H -1.234 0.758 2.226
H 0.257 -0.038 2.705
H 1.102 0.191 0.357
H 0.183 3.597 2.181
H 3.359 0.685 1.646
H -1.541 1.626 -0.044
H -0.279 1.571 -1.248

Rotational constants (GHz): 0.702, 0.233, 0.215

**CC(C)(C)[C@H]1CCC[C@@H]([C@](O)(Cl)c2nnn[nH]2)C1, C12H21ClN4O**

39
C12H21ClN4O
C -1.087 0.014 -3.350
C -1.011 -0.569 -1.936
C -2.431 -0.839 -1.438
C -0.260 -1.899 -2.025
C -0.241 0.411 -1.013
C -0.860 1.807 -0.927
C -0.007 2.744 -0.079
C 0.212 2.190 1.323
C 0.836 0.801 1.246
C 1.056 0.197 2.634
O -0.121 0.180 3.335
Cl 2.317 1.209 3.517
C 1.648 -1.176 2.587
N 1.093 -2.235 3.122
N 1.938 -3.272 2.860
N 2.962 -2.870 2.194
N 2.795 -1.547 2.008
C -0.036 -0.135 0.403
H -0.093 0.275 -3.719
H -1.713 0.904 -3.393
H -1.516 -0.722 -4.032
H -2.933 -1.531 -2.116
H -3.026 0.073 -1.399
H -2.432 -1.293 -0.447
H -0.274 -2.445 -1.082
H -0.723 -2.539 -2.777
H 0.782 -1.743 -2.315
H 0.754 0.526 -1.467
H -1.857 1.736 -0.481
H -0.983 2.233 -1.922
H 0.963 2.890 -0.566
H -0.478 3.725 -0.016
H -0.746 2.112 1.843
H 0.846 2.857 1.906
H 1.822 0.888 0.776
H -0.125 -0.594 3.913
H 3.508 -0.993 1.565
H -1.000 -0.246 0.904
H 0.420 -1.124 0.361

Rotational constants (GHz): 0.547, 0.266, 0.205

**CN(C)[C@H](N)C(=O)NCBr, C5H12BrN3O**

22
C5H12BrN3O
C -1.649 -0.330 -1.862
N -0.548 -0.004 -0.967
C -0.322 1.440 -0.959
C -0.806 -0.518 0.376
N -1.879 0.141 1.088
C 0.486 -0.427 1.196
O 0.498 -0.149 2.377
N 1.607 -0.740 0.482
C 2.887 -0.566 1.044
Br 3.570 1.280 0.833
H -1.401 -0.001 -2.869
H -1.800 -1.409 -1.879
H -2.585 0.155 -1.559
H -1.208 1.991 -0.634
H -0.052 1.755 -1.965
H 0.505 1.687 -0.293
H -1.008 -1.586 0.247
H -1.562 0.381 2.019
H -2.688 -0.453 1.177
H 1.481 -0.732 -0.520
H 3.624 -1.188 0.555
H 2.850 -0.729 2.113

Rotational constants (GHz): 1.704, 0.461, 0.414

**CN(/C=C/Cl)CCF, C5H9ClFN**

17
C5H9ClFN
C 1.327 0.875 -0.195
N 0.169 0.422 0.547
C -1.064 0.873 0.121
C -1.281 1.768 -0.852
Cl -2.882 2.342 -1.172
C 0.203 -0.934 1.057
C 0.088 -2.019 0.008
F 1.235 -2.042 -0.776
H 1.306 0.560 -1.243
H 2.223 0.469 0.267
H 1.371 1.963 -0.156
H -1.910 0.478 0.670
H -0.519 2.212 -1.469
H -0.625 -1.056 1.759
H 1.131 -1.073 1.611
H -0.012 -2.999 0.476
H -0.759 -1.840 -0.654

Rotational constants (GHz): 3.433, 0.698, 0.667

**CSC/C=C/c1ccccc1, C10H12S**

23
C10H12S
C -0.173 1.684 3.178
S 1.569 2.060 2.934
C 2.073 0.544 2.070
C 1.441 0.433 0.726
C 0.519 -0.488 0.423
C -0.181 -0.637 -0.857
C -0.127 0.330 -1.868
C -0.804 0.142 -3.064
C -1.554 -1.013 -3.276
C -1.621 -1.977 -2.279
C -0.942 -1.787 -1.081
H -0.620 2.554 3.652
H -0.292 0.822 3.832
H -0.666 1.500 2.227
H 1.830 -0.318 2.693
H 3.158 0.617 1.996
H 1.739 1.179 -0.001
H 0.260 -1.221 1.183
H 0.434 1.241 -1.715
H -0.755 0.902 -3.831
H -2.085 -1.153 -4.207
H -2.204 -2.875 -2.430
H -0.999 -2.540 -0.305

Rotational constants (GHz): 2.667, 0.370, 0.362

**C[C@]1(F)CCC[C@H]2C[C@H](F)[C@H](Br)CN[C@@H]21, C11H18BrF2N**

33
C11H18BrF2N
C -0.791 -2.583 0.512
C 0.135 -1.846 -0.433
F -0.146 -2.331 -1.719
C 1.599 -2.149 -0.170
C 2.082 -1.505 1.122
C 1.885 0.000 1.046
C 0.436 0.396 0.749
C 0.388 1.923 0.637
C -0.881 2.614 0.162
F -1.958 2.273 0.980
C -1.219 2.315 -1.287
Br -2.294 3.759 -2.055
C -1.958 0.991 -1.514
N -1.558 -0.094 -0.645
C -0.130 -0.333 -0.482
H -0.557 -3.646 0.491
H -0.680 -2.227 1.536
H -1.820 -2.439 0.197
H 2.180 -1.758 -1.010
H 1.734 -3.230 -0.157
H 3.134 -1.738 1.283
H 1.536 -1.913 1.976
H 2.206 0.481 1.972
H 2.522 0.397 0.249
H -0.183 0.097 1.603
H 1.181 2.249 -0.043
H 0.636 2.339 1.615
H -0.741 3.689 0.277
H -0.295 2.357 -1.858
H -3.022 1.155 -1.360
H -1.823 0.698 -2.556
H -1.983 0.040 0.262
H 0.385 0.021 -1.382

Rotational constants (GHz): 0.945, 0.233, 0.211